Proton affinities, calculated (isolated molecules, 298.15 K, from a machine-learned potential, ±1.8 kJ/mol)

**O=CCC=CBr**

ion formed	atom	proton affinity (kJ/mol)
[OH+]=CCC=CBr	O	795

**C#CC=N**

ion formed	atom	proton affinity (kJ/mol)
C#CC=[NH2+]	N	882

**O=CC1CC(CO)CO1**

ion formed	atom	proton affinity (kJ/mol)
O=CC1CC(C[OH2+])CO1	O	864
OCC1COC(C=[OH+])C1	O	859
O=CC1CC(CO)C[OH+]1	O	856